## Bonds broken and formed (calculated, gas phase, 298.15 K, bond dissociation enthalpies in kJ/mol, ±2 kJ/mol)

CN(C)C(F)CC(=O)O + O → O=C(O)CC(O)F + CNC
Broken: C-N in CN(C)C(F)CC(=O)O 367, O-H in O 496
Formed: C-O in O=C(O)CC(O)F 446, N-H in CNC 393
ΔH = 863 - 839 = 24 kJ/mol

CN(C)C(F)COC(F)(F)F + Br → CBr + CNC(F)COC(F)(F)F
Broken: C-N in CN(C)C(F)COC(F)(F)F 341, Br-H in Br 365
Formed: C-Br in CBr 294, N-H in CNC(F)COC(F)(F)F 418
ΔH = 706 - 712 = -6 kJ/mol

CN(C)CC(F)C(C)(C)C + Br → CC(C)(C)Br + CN(C)CCF
Broken: C-C in CN(C)CC(F)C(C)(C)C 368, Br-H in Br 365
Formed: C-Br in CC(C)(C)Br 297, C-H in CN(C)CCF 417
ΔH = 733 - 714 = 19 kJ/mol

COC(=O)C(F)Cc1ccc(C(F)(F)F)cc1 + [H][H] → COC(=O)CF + Cc1ccc(C(F)(F)F)cc1
Broken: C-C in COC(=O)C(F)Cc1ccc(C(F)(F)F)cc1 309, H-H in [H][H] 435
Formed: C-H in COC(=O)CF 391, C-H in Cc1ccc(C(F)(F)F)cc1 376
ΔH = 744 - 767 = -23 kJ/mol